Computed conformers (gas phase, atoms numbered as in the SMILES, hydrogens last, ±0.004 eV)

**CCc1csc2ncc(C(=O)[C@@H]3CC[C@@H]3S(C)(=O)=O)cc12**

conformer: shape | relative energy (eV)
- 1: C1-C2-C3-C4 105°; C8-C9-C10-O11 151°; C9-C10-C12-C13 -29°; C14-C15-S16-C17 168° | 0.000
- 2: C1-C2-C3-C4 105°; C8-C9-C10-O11 -13°; C9-C10-C12-C13 -171°; C14-C15-S16-C17 -48° | 0.000
- 3: C1-C2-C3-C4 103°; C8-C9-C10-O11 5°; C9-C10-C12-C13 -173°; C14-C15-S16-C17 61° | 0.013
- 4: C1-C2-C3-C4 103°; C8-C9-C10-O11 177°; C9-C10-C12-C13 -170°; C14-C15-S16-C17 -45° | 0.014
- 5: C1-C2-C3-C4 -106°; C8-C9-C10-O11 -174°; C9-C10-C12-C13 -173°; C14-C15-S16-C17 62° | 0.049

**CCc1csc2ncc(C(=O)[C@@H]3CC[C@H]3S(C)(=O)=O)cc12**

- 1: C1-C2-C3-C4 -1°; C8-C9-C10-O11 -6°; C9-C10-C12-C13 -68°; C14-C15-S16-C17 179° | 0.000
- 2: C1-C2-C3-C4 4°; C8-C9-C10-O11 1°; C9-C10-C12-C13 -164°; C14-C15-S16-C17 -165° | 0.005
- 3: C1-C2-C3-C4 -3°; C8-C9-C10-O11 -171°; C9-C10-C12-C13 -86°; C14-C15-S16-C17 -79° | 0.054
- 4: C1-C2-C3-C4 106°; C8-C9-C10-O11 -176°; C9-C10-C12-C13 -81°; C14-C15-S16-C17 -77° | 0.055
- 5: C1-C2-C3-C4 105°; C8-C9-C10-O11 -173°; C9-C10-C12-C13 -85°; C14-C15-S16-C17 -79° | 0.058

**CCc1n[nH]c(F)c1[C@@H](CN)N[C@H]1[C@@H]2CCCC[C@@H]21**

- 1: C1-C2-C3-N4 -1°; C6-C8-C9-C10 -54°; C8-C9-C10-N11 -62°; C9-C10-N11-H29 -59°; C8-C9-N12-C13 66° | 0.000
- 2: C1-C2-C3-N4 98°; C6-C8-C9-C10 -43°; C8-C9-C10-N11 -175°; C9-C10-N11-H29 -42°; C8-C9-N12-C13 -54° | 0.005
- 3: C1-C2-C3-N4 18°; C6-C8-C9-C10 117°; C8-C9-C10-N11 -58°; C9-C10-N11-H29 -61°; C8-C9-N12-C13 170° | 0.017
- 4: C1-C2-C3-N4 -11°; C6-C8-C9-C10 -62°; C8-C9-C10-N11 -61°; C9-C10-N11-H29 58°; C8-C9-N12-C13 59° | 0.061
- 5: C1-C2-C3-N4 1°; C6-C8-C9-C10 -53°; C8-C9-C10-N11 -61°; C9-C10-N11-H29 -63°; C8-C9-N12-C13 166° | 0.097

**CCc1n[nH]c(NC(=O)c2cocn2)n1**

- 1: C1-C2-C3-N4 115°; N5-C6-N7-C8 0°; C6-N7-C8-O9 0°; N7-C8-C10-C11 180°; hydrogen bond N5-H···O9 2.13 Å | 0.000
- 2: C1-C2-C3-N4 -116°; N5-C6-N7-C8 0°; C6-N7-C8-O9 -2°; N7-C8-C10-C11 -25°; hydrogen bond N5-H···O9 2.13 Å | 0.299